Conformers of COC(=O)c1ccc(OC(C)=O)cn1 (computed, gas phase, atoms numbered as in the SMILES, hydrogens last, ±0.1 kcal/mol)

| conformer | shape | relative energy (kcal/mol) |
| --- | --- | --- |
| 1 | C1-O2-C3-O4 0°; O2-C3-C5-C6 -176°; C7-C8-O9-C10 55°; C8-O9-C10-C11 -179° | 0.00 |
| 2 | C1-O2-C3-O4 0°; O2-C3-C5-C6 -178°; C7-C8-O9-C10 125°; C8-O9-C10-C11 -180° | 0.27 |
| 3 | C1-O2-C3-O4 0°; O2-C3-C5-C6 -2°; C7-C8-O9-C10 -54°; C8-O9-C10-C11 -180° | 1.25 |
| 4 | C1-O2-C3-O4 0°; O2-C3-C5-C6 0°; C7-C8-O9-C10 125°; C8-O9-C10-C11 -180° | 1.65 |
| 5 | C1-O2-C3-O4 0°; O2-C3-C5-C6 179°; C7-C8-O9-C10 95°; C8-O9-C10-C11 -2° | 4.66 |